**Computed bonds broken and formed (isolated molecules, 298.15 K, bond dissociation enthalpies in kJ/mol, machine-learned potential, ±1.8 kJ/mol)**

NC(=O)CCBr + O (water) → OCBr + CC(N)=O (acetamide)
Broken: C-C in NC(=O)CCBr 361.4, O-H in O (water) 496.4
Formed: C-O in OCBr 397.4, C-H in CC(N)=O (acetamide) 412.2
ΔH = 857.8 - 809.6 = 48.2 kJ/mol